**Conformers, calculated (isolated molecules, atoms numbered as in the SMILES, hydrogens last, from a machine-learned potential, ±0.1 kcal/mol)**

O=C(/C=C\C1CCC1)OCB(O)O

conformer: shape | relative energy (kcal/mol)
1: O1-C2-C3-C4 -7°; C3-C4-C5-C6 -162°; O1-C2-O9-C10 -5°; C2-O9-C10-B11 74°; O9-C10-B11-O12 127°; hydrogen bond O13-H···O1 1.88 Å | 0.00
2: O1-C2-C3-C4 -166°; C3-C4-C5-C6 151°; O1-C2-O9-C10 1°; C2-O9-C10-B11 -177°; O9-C10-B11-O12 4° | 1.85
3: O1-C2-C3-C4 -11°; C3-C4-C5-C6 -144°; O1-C2-O9-C10 -1°; C2-O9-C10-B11 68°; O9-C10-B11-O12 -158° | 3.56
4: O1-C2-C3-C4 -5°; C3-C4-C5-C6 -136°; O1-C2-O9-C10 -1°; C2-O9-C10-B11 48°; O9-C10-B11-O12 -145° | 4.30

N#Cc1cccc2c(CCc3nc(CO)n[nH]3)nnnc12

1: C7-C8-C9-C10 -177°; C8-C9-C10-C11 73°; C9-C10-C11-N12 94°; N12-C13-C14-O15 -36°; C13-C14-O15-H31 38°; hydrogen bond O15-H···N12 2.30 Å | 0.00
2: C7-C8-C9-C10 -176°; C8-C9-C10-C11 74°; C9-C10-C11-N12 92°; N12-C13-C14-O15 -41°; C13-C14-O15-H31 41° | 0.01
3: C7-C8-C9-C10 -180°; C8-C9-C10-C11 -75°; C9-C10-C11-N12 -97°; N12-C13-C14-O15 178°; C13-C14-O15-H31 4°; hydrogen bond O15-H···N16 2.12 Å; hydrogen bond N17-H···N18 2.30 Å | 0.28
4: C7-C8-C9-C10 179°; C8-C9-C10-C11 -74°; C9-C10-C11-N12 -95°; N12-C13-C14-O15 -15°; C13-C14-O15-H31 16°; hydrogen bond O15-H···N12 2.12 Å | 0.36
5: C7-C8-C9-C10 95°; C8-C9-C10-C11 -59°; C9-C10-C11-N12 -72°; N12-C13-C14-O15 155°; C13-C14-O15-H31 33°; hydrogen bond O15-H···N16 2.27 Å | 0.61

CO[C@@]12CCC[C@@H](/N=C/c3cncnc3C)[C@@H]1CCC2

1: C1-O2-C3-C4 -74°; C6-C7-N8-C9 -120°; N8-C9-C10-C11 -175°; O2 on C3 equatorial; C20 on C3 axial; N8 on C7 equatorial; C18 on C17 equatorial | 0.00
2: C1-O2-C3-C4 55°; C6-C7-N8-C9 -120°; N8-C9-C10-C11 -180°; O2 on C3 equatorial; C20 on C3 axial; N8 on C7 equatorial; C18 on C17 equatorial | 0.02
3: C1-O2-C3-C4 53°; C6-C7-N8-C9 -121°; N8-C9-C10-C11 -5°; O2 on C3 equatorial; C20 on C3 axial; N8 on C7 equatorial; C18 on C17 equatorial | 0.32
4: C1-O2-C3-C4 55°; C6-C7-N8-C9 -122°; N8-C9-C10-C11 179° | 2.28
5: C1-O2-C3-C4 173°; C6-C7-N8-C9 -125°; N8-C9-C10-C11 -13° | 3.18